Isomers (computed, isolated molecules, 298.15 K)

C11H8FNO (±3 kJ/mol):

isomer: enthalpy above the lowest of these (kJ/mol)
NC(=O)c1ccc2cccc(F)c2c1: 0
NC(=O)c1cccc2ccc(F)cc12: 7
NC(=O)c1cccc2cccc(F)c12: 24
CC(=O)c1ccc2ccc(F)nc2c1: 42
CC(=O)c1ccc2ccc(F)cc2n1: 61
CC(=O)c1ccc2cccc(F)c2n1: 72
Fc1cccc(Oc2ccccn2)c1: 123

C12H12BrN (±3 kJ/mol):

N#Cc1ccc([C@H]2CC[C@@H](Br)C2)cc1: 0
C=C(C)[C@H](Br)Cc1ccc(C#N)cc1: 52
C=C(C)C[C@H](Br)c1ccc(C#N)cc1: 57
N#Cc1ccc(C[C@H](Br)C2CC2)cc1: 86
Nc1ccc(/C=C/C=C/C=C\Br)cc1: 110

C12H16O5S (±3 kJ/mol):

COc1ccc([C@H](CS(C)(=O)=O)OC(C)=O)cc1: 0
C[C@H](CS(C)(=O)=O)OC(=O)COc1ccccc1: 7

C15H24N3OPS3 (±1.4 kJ/mol):

C[P@](CCS[C@@H]1N[C@H](C=O)CCS1)C(C)(C)c1ccnc(S)n1: 0
C[P@](CCS[C@H]1N[C@@H](C=O)CCS1)C(C)(C)c1ccnc(S)n1: 2
C[P@](CCS[C@H]1N[C@H](C=O)CCS1)C(C)(C)c1ccnc(S)n1: 8
C[P@](CCS[C@@H]1N[C@@H](C=O)CCS1)C(C)(C)c1ccnc(S)n1: 13

C6H7ClO2 (±0.8 kJ/mol):

C=C[C@H]1C[C@H](Cl)OC1=O: 0
C=C[C@H]1C[C@@H](Cl)OC1=O: 6

C14H16N3O3PS (±1.3 kJ/mol):

C#Cc1nc2c(o1)N[C@H](/C=N/O)[C@H]1S[C@H]([P@](C)CC=O)C[C@@H]21: 0
C#Cc1nc2c(o1)N[C@H](/C=N/O)[C@H]1S[C@@H]([P@](C)CC=O)C[C@@H]21: 1
C#Cc1nc2c(o1)N[C@H](/C=N/O)[C@H]1S[C@H]([P@@](C)CC=O)C[C@@H]21: 3
C#Cc1nc2c(o1)N[C@H](/C=N/O)[C@H]1S[C@H]([P@](C)CC=O)C[C@H]21: 17